Computed tautomers (gas phase, 298.15 K, from a machine-learned potential, ±0.4 kcal/mol)

tautomer A: tautomer B; ΔH (A to B) (kcal/mol); ΔG (A to B) (kcal/mol)
OC(O)=CSCCl: O=C(O)CSCCl; -23.5; -23.0
OCSC=C(O)O: O=C(O)CSCO; -19.5; -19.3
O=[N+]([O-])CSC=C(O)O: O=C(O)CSC[N+](=O)[O-]; -16.6; -17.0
O=C(O)CSC=[N+]([O-])O: O=C(O)CSC[N+](=O)[O-]; -11.7; -11.5
[O-][N+](O)=CSC=C(O)O: O=C(O)CSC[N+](=O)[O-]; -27.3; -27.8
OC(O)=CSC[SiH3]: O=C(O)CSC[SiH3]; -23.1; -23.2